Calculated positions (Å) and forces (eV/Å, ±0.009), a distorted molecule. Atoms in the order of the SMILES, hydrogens last

C=C[C@H](N/C=C/C(=O)O)c1ccc(Cl)cc1

Energy above the relaxed shape: 5.10 eV

{"atoms": ["C", "C", "C", "N", "C", "C", "C", "O", "O", "C", "C", "C", "C", "Cl", "C", "C", "H", "H", "H", "H", "H", "H", "H", "H", "H", "H", "H", "H"],
 "positions": [[-1.76, 0.28, 1.96], [-1.67, 0.23, 0.72], [-0.33, -0.04, -0.1], [0.82, -0.37, 0.64], [0.8, -1.59, 1.32], [-0.12, -2.46, 1.41], [0.28, -3.8, 1.89], [1.35, -4.24, 2.56], [-0.77, -4.82, 1.74], [0.03, 1.11, -0.95], [0.52, 0.87, -2.28], [0.88, 1.93, -3.19], [1.03, 3.13, -2.76], [1.49, 4.58, -3.65], [0.53, 3.49, -1.35], [-0.04, 2.44, -0.55], [-2.54, 0.59, 2.49], [-0.95, 0.28, 2.6], [-2.48, 0.43, 0.01], [-0.6, -0.82, -0.61], [1.44, 0.15, 0.75], [1.7, -1.9, 1.65], [-1.06, -2.6, 0.91], [-0.38, -5.55, 2.27], [0.43, -0.19, -2.61], [1.23, 1.68, -4.24], [0.4, 4.4, -0.99], [-0.19, 2.57, 0.48]],
 "forces": [[1.18, 0.34, 3.06], [1.72, 0.18, -6.36], [-0.91, 4.37, 3.37], [-11.33, -11.77, 0.15], [1.14, 5.07, -2.47], [-2.73, -5.4, -0.09], [2.6, -4.57, 4.01], [-5.08, 2.97, -3.7], [2.42, 2.13, 0.49], [0.65, 0.64, -3.61], [-1.32, -0.61, 0.51], [0.82, -5.81, -2.33], [-1.7, 6.77, 5.48], [0.04, -1.03, -0.05], [-0.21, -6.67, -2.82], [2.5, 0.96, -1.61], [-3.77, 0.8, 1.52], [2.15, -0.67, 0.89], [0.03, -0.26, 0.46], [-1.16, -4.4, -3.49], [11.35, 9.58, 1.99], [3.25, -0.63, 1.63], [-0.44, 0.97, 0.01], [-0.27, 0.59, -0.57], [0.43, 1.25, -0.04], [-0.63, 0.17, 1.34], [0.14, 4.18, 1.04], [-0.91, 0.84, 1.21]]}